Calculated conformers (isolated molecules, atoms numbered as in the SMILES, hydrogens last, from a machine-learned potential, ±0.004 eV):

**NC(=O)C/C=C/Br**

conformer	shape	relative energy (eV)
1	H8-N1-C2-O3 5°; N1-C2-C4-C5 118°; C2-C4-C5-C6 -127°	0.000
2	H8-N1-C2-O3 -7°; N1-C2-C4-C5 -103°; C2-C4-C5-C6 -11°	0.029
3	H8-N1-C2-O3 -172°; N1-C2-C4-C5 94°; C2-C4-C5-C6 110°	0.033

**NC(=O)C/C=C\Br**

conformer	shape	relative energy (eV)
1	H8-N1-C2-O3 -9°; N1-C2-C4-C5 -85°; C2-C4-C5-C6 99°	0.000
2	H8-N1-C2-O3 -1°; N1-C2-C4-C5 -154°; C2-C4-C5-C6 152°	0.025
3	H8-N1-C2-O3 -171°; N1-C2-C4-C5 -137°; C2-C4-C5-C6 133°	0.028

**O=[N+]([O-])c1cc2ccc(S)cc2o1**

conformer	shape	relative energy (eV)
1	O1-N2-C4-C5 180°; C8-C9-S10-H17 -180°	0.000
2	O1-N2-C4-C5 -1°; C8-C9-S10-H17 0°	0.005

**NC[C@@H](O)/C=C/c1ccc(Cl)cc1**

conformer	shape	relative energy (eV)
1	H14-N1-C2-C3 166°; N1-C2-C3-O4 -53°; C2-C3-O4-H19 35°; C2-C3-C5-C6 -119°; C5-C6-C7-C8 173°; hydrogen bond O4-H···N1 2.14 Å	0.000
2	H14-N1-C2-C3 -161°; N1-C2-C3-O4 54°; C2-C3-O4-H19 -38°; C2-C3-C5-C6 -118°; C5-C6-C7-C8 8°; hydrogen bond O4-H···N1 2.16 Å	0.008
3	H14-N1-C2-C3 -83°; N1-C2-C3-O4 -55°; C2-C3-O4-H19 38°; C2-C3-C5-C6 111°; C5-C6-C7-C8 -16°; hydrogen bond O4-H···N1 2.18 Å	0.066
4	H14-N1-C2-C3 -60°; N1-C2-C3-O4 -59°; C2-C3-O4-H19 -180°; C2-C3-C5-C6 -105°; C5-C6-C7-C8 -170°	0.084
5	H14-N1-C2-C3 -178°; N1-C2-C3-O4 64°; C2-C3-O4-H19 -169°; C2-C3-C5-C6 -108°; C5-C6-C7-C8 13°	0.088